Computed reaction energies (isolated molecules, 298.15 K, machine-learned potential, ±0.6 kcal/mol)

{"reaction": "CC#CCOC(=N)C[Si](C)(C)C + ClCl → C[Si](C)(C)CC(=N)OCC#CCCl + Cl", "heat_of_reaction_kcal_per_mol": -24.1, "delta_g_kcal_per_mol": -22.9}
{"reaction": "CC#CCOC(=N)C[Si](C)(C)C + C → C#CC + CCOC(=N)C[Si](C)(C)C", "heat_of_reaction_kcal_per_mol": 2.5, "delta_g_kcal_per_mol": 2.1}
{"reaction": "CC#CCOC(C)=N + ClCl → CC(=N)OCC#CCCl + Cl", "heat_of_reaction_kcal_per_mol": -23.6, "delta_g_kcal_per_mol": -22.6}
{"reaction": "CC#CCOC(C)=N + [H][H] → CC=CCOC(C)=N", "heat_of_reaction_kcal_per_mol": -40.7, "delta_g_kcal_per_mol": -31.1}
{"reaction": "CC(=N)OCB(O)O + [H][H] → CC(N)OCB(O)O", "heat_of_reaction_kcal_per_mol": -12.8, "delta_g_kcal_per_mol": -4.6}
{"reaction": "CC(=N)OCB(O)O + ClCl → CC(=N)OC(Cl)B(O)O + Cl", "heat_of_reaction_kcal_per_mol": -28.2, "delta_g_kcal_per_mol": -27.5}
{"reaction": "CC(=N)OCBr + Cl → CC(=N)OCCl + Br", "heat_of_reaction_kcal_per_mol": 1.1, "delta_g_kcal_per_mol": 1.1}
{"reaction": "CC(=N)OCBr + ClCl → N=C(CCl)OCBr + Cl", "heat_of_reaction_kcal_per_mol": -27.0, "delta_g_kcal_per_mol": -26.0}
{"reaction": "CC(=N)OCC(C)(C)C + ClCl → CC(C)(C)COC(=N)CCl + Cl", "heat_of_reaction_kcal_per_mol": -26.1, "delta_g_kcal_per_mol": -25.3}
{"reaction": "CC(=N)OCC(C)(C)C + C → CC + CC(=N)OCC(C)C", "heat_of_reaction_kcal_per_mol": 5.4, "delta_g_kcal_per_mol": 4.0}
{"reaction": "CC(=N)OCC(C)C + [H][H] → CC(C)COC(C)N", "heat_of_reaction_kcal_per_mol": -12.9, "delta_g_kcal_per_mol": -4.0}
{"reaction": "CC(=N)OCC(C)C + ClCl → CC(=N)OC(Cl)C(C)C + Cl", "heat_of_reaction_kcal_per_mol": -31.3, "delta_g_kcal_per_mol": -30.4}